Enthalpies of isomers of C9H11N5O5, calculated (isolated molecules, 298.15 K, machine-learned potential, ±3 kJ/mol)

isomer                               ΔH relative to the lowest isomer listed (kJ/mol)
CN[C@@H](C)Oc1cc(C(=O)OCc2nnon2)on1  144
COC(=O)ONc1ncnc2[nH]c(OCNO)cc12      0